# Effects of one substituent, calculated (isolated molecules, 298.15 K, from a machine-learned potential, ±0.5 kcal/mol)

## Bond dissociation enthalpy

substituent: molecule; product; bond dissociation enthalpy (kcal/mol)
- ethyl: CCCCCCC(C)=O; CC[CH]CCCC(C)=O + [H]; 99.2
- 2-hydroxyethyl: CC(=O)CCCCCCO; CC(=O)CCC[CH]CCO + [H]; 98.5
- propynyl: CC#CCCCCC(C)=O; CC#C[CH]CCCC(C)=O + [H]; 88.5
- acetyl: CC(=O)CCCCC(C)=O; CC(=O)[CH]CCCC(C)=O + [H]; 91.4
- amino: CC(=O)CCCCN; CC(=O)CCC[CH]N + [H]; 91.5
- vinyl: C=CCCCCC(C)=O; C=C[CH]CCCC(C)=O + [H]; 85.2
- methyl: CCCCCC(C)=O; C[CH]CCCC(C)=O + [H]; 99.0
- cyanomethyl: CC(=O)CCCCCC#N; CC(=O)CCC[CH]CC#N + [H]; 99.4
- fluoro: CC(=O)CCCCF; CC(=O)CCC[CH]F + [H]; 99.4
- acetamido: CC(=O)CCCCNC(C)=O; CC(=O)CCC[CH]NC(C)=O + [H]; 92.3
- fluoromethyl: CC(=O)CCCCCF; CC(=O)CCC[CH]CF + [H]; 100.0
- methylthio: CSCCCCC(C)=O; CS[CH]CCCC(C)=O + [H]; 92.0

## Proton affinity

substituent: molecule; product; proton affinity (kcal/mol)
- chloro: N#Cc1nccc(Cl)n1; N#Cc1nc(Cl)cc[nH+]1; 197.1
- isopropyl: CC(C)c1ccnc(C#N)n1; CC(C)c1cc[nH+]c(C#N)n1; 206.1
- fluoro: N#Cc1nccc(F)n1; N#Cc1nc(F)cc[nH+]1; 194.9
- methylthio: CSc1ccnc(C#N)n1; CSc1cc[nH+]c(C#N)n1; 209.2
- benzyl: N#Cc1nccc(Cc2ccccc2)n1; N#Cc1nc(Cc2ccccc2)cc[nH+]1; 206.9
- amino: N#Cc1nccc(N)n1; N#Cc1nc(N)cc[nH+]1; 214.1
- ethynyl: C#Cc1ccnc(C#N)n1; C#Cc1cc[nH+]c(C#N)n1; 201.3
- acetamido: CC(=O)Nc1ccnc(C#N)n1; CC(=O)Nc1cc[nH+]c(C#N)n1; 210.3
- acetoxy: CC(=O)Oc1ccnc(C#N)n1; CC(=O)Oc1cc[nH+]c(C#N)n1; 204.9
- vinyl: C=Cc1ccnc(C#N)n1; C=Cc1cc[nH+]c(C#N)n1; 206.2
- methoxy: COc1ccnc(C#N)n1; COc1cc[nH+]c(C#N)n1; 208.4
- formyl: N#Cc1nccc(C=O)n1; N#Cc1nc(C=O)cc[nH+]1; 194.5